Conformers, calculated (isolated molecules, atoms numbered as in the SMILES, hydrogens last, ±0.004 eV)

**CC(=O)C[C@@H]1C[C@@H]1/C=C\N**

conformer: shape | energy above the lowest (eV)
1: C1-C2-C4-C5 -169°; C2-C4-C5-C6 149°; C6-C7-C8-C9 -167°; C8-C9-N10-H22 32°; hydrogen bond N10-H···O3 2.25 Å | 0.000
2: C1-C2-C4-C5 -170°; C2-C4-C5-C6 175°; C6-C7-C8-C9 -136°; C8-C9-N10-H22 -20° | 0.026
3: C1-C2-C4-C5 -178°; C2-C4-C5-C6 154°; C6-C7-C8-C9 48°; C8-C9-N10-H22 152° | 0.108
4: C1-C2-C4-C5 177°; C2-C4-C5-C6 -89°; C6-C7-C8-C9 -145°; C8-C9-N10-H22 -20° | 0.127
5: C1-C2-C4-C5 175°; C2-C4-C5-C6 -86°; C6-C7-C8-C9 61°; C8-C9-N10-H22 -19° | 0.129

**CC(=O)C[C@@H]1C[C@H]1/C=C/N**

1: C1-C2-C4-C5 -174°; C2-C4-C5-C6 158°; C6-C7-C8-C9 107°; C8-C9-N10-H22 -20° | 0.000
2: C1-C2-C4-C5 -176°; C2-C4-C5-C6 152°; C6-C7-C8-C9 -29°; C8-C9-N10-H22 147° | 0.034
3: C1-C2-C4-C5 53°; C2-C4-C5-C6 145°; C6-C7-C8-C9 -25°; C8-C9-N10-H22 148° | 0.041
4: C1-C2-C4-C5 58°; C2-C4-C5-C6 -90°; C6-C7-C8-C9 100°; C8-C9-N10-H22 -19° | 0.058
5: C1-C2-C4-C5 64°; C2-C4-C5-C6 147°; C6-C7-C8-C9 99°; C8-C9-N10-H22 -147° | 0.062

**C=C(C)/C=C\COC**

1: C1-C2-C4-C5 41°; C4-C5-C6-O7 146°; C5-C6-O7-C8 178° | 0.000
2: C1-C2-C4-C5 45°; C4-C5-C6-O7 138°; C5-C6-O7-C8 -71° | 0.004
3: C1-C2-C4-C5 176°; C4-C5-C6-O7 171°; C5-C6-O7-C8 179° | 0.020
4: C1-C2-C4-C5 179°; C4-C5-C6-O7 125°; C5-C6-O7-C8 -74° | 0.029

**O[C@@H](/C=C/[C@@H]1CO1)C(F)F**

1: H11-O1-C2-C3 178°; O1-C2-C3-C4 0°; C3-C4-C5-C6 70°; O1-C2-C8-F9 59° | 0.000
2: H11-O1-C2-C3 -178°; O1-C2-C3-C4 -132°; C3-C4-C5-C6 71°; O1-C2-C8-F9 57° | 0.044
3: H11-O1-C2-C3 -173°; O1-C2-C3-C4 4°; C3-C4-C5-C6 71°; O1-C2-C8-F9 58° | 0.070
4: H11-O1-C2-C3 -70°; O1-C2-C3-C4 -7°; C3-C4-C5-C6 -154°; O1-C2-C8-F9 63° | 0.079
5: H11-O1-C2-C3 48°; O1-C2-C3-C4 -121°; C3-C4-C5-C6 68°; O1-C2-C8-F9 -179° | 0.084